Reaction energies (computed, gas phase, 298.15 K, ±0.6 kcal/mol)

| reaction | type | ΔH (kcal/mol) |
| --- | --- | --- |
| N#CCCC(=O)C(=O)O + chlorine (ClCl) → N#CC(Cl)CC(=O)C(=O)O + hydrogen chloride (Cl) | chlorination of a saturated carbon | -22.3 |
| N#CCCC(=O)C(=O)O + hydroxylamine (NO) → N#CCCC(=NO)C(=O)O + water (O) | oxime formation | -14.1 |
| N#CCCC(=O)C(=O)O + chlorine (ClCl) → N#CCC(Cl)C(=O)C(=O)O + hydrogen chloride (Cl) | chlorination of a saturated carbon | -23.2 |
| N#CCCC(=O)C(=O)O → N#CCCC=O + carbon dioxide (O=C=O) | loss of carbon dioxide | -7.7 |